A relaxed molecule: calculated positions (Å); atoms in the order of the SMILES, hydrogens last

atom x y z
C1 -3.086 -0.062 -0.477
C2 -1.961 -0.739 -0.716
C3 -1.951 -2.237 -0.819
C4 -0.613 -0.085 -0.904
C5 -0.665 1.446 -0.988
C6 0.714 1.986 -1.327
C7 1.415 2.796 -0.273
O8 1.221 1.738 -2.400
C9 0.361 -0.501 0.184
C10 1.649 -0.922 -0.140
C11 2.565 -1.234 0.860
C12 2.202 -1.129 2.198
C13 0.916 -0.712 2.530
C14 0.003 -0.401 1.530
H15 -4.026 -0.583 -0.354
H16 -3.108 1.016 -0.404
H17 -2.950 -2.648 -0.698
H18 -1.563 -2.549 -1.791
H19 -1.300 -2.673 -0.061
H20 -0.206 -0.439 -1.856
H21 -1.020 1.864 -0.045
H22 -1.347 1.745 -1.786
H23 0.815 3.671 -0.021
H24 2.397 3.101 -0.622
H25 1.505 2.194 0.634
H26 1.938 -0.992 -1.181
H27 3.561 -1.559 0.593
H28 2.912 -1.372 2.975
H29 0.624 -0.632 3.568
H30 -0.999 -0.086 1.790

SMILES: C=C(C)[C@@H](CC(C)=O)c1ccccc1